Relaxed molecules: calculated positions (Å); atoms in the order of the SMILES, hydrogens last

27
C12H12O3
O 1.019 4.484 -0.317
C 0.907 3.581 -1.107
C -0.308 2.673 -1.179
C -1.295 2.879 -0.035
C -0.842 1.872 1.030
C -0.475 0.639 0.221
O 0.363 -0.220 0.947
C 0.376 -1.552 0.626
C -0.111 -2.079 -0.564
C -0.053 -3.456 -0.770
C 0.494 -4.299 0.185
C 0.994 -3.755 1.367
C 0.934 -2.388 1.592
C 0.183 1.232 -1.029
O 0.997 0.694 -1.733
H 1.701 3.346 -1.833
H -0.726 2.793 -2.181
H -1.274 3.901 0.330
H -2.309 2.649 -0.366
H -1.600 1.663 1.781
H 0.054 2.236 1.536
H -1.389 0.119 -0.096
H -0.492 -1.437 -1.343
H -0.428 -3.863 -1.700
H 0.538 -5.364 0.013
H 1.427 -4.398 2.120
H 1.310 -1.949 2.504

Bonds of each atom but hydrogen, with their lengths:
O1: C2 1.205
C2: O1 1.205, C3 1.519, H16 1.101
C3: C2 1.519, C4 1.525, C14 1.530, H17 1.092
C4: C3 1.525, C5 1.534, H18 1.085, H19 1.091
C5: C4 1.534, C6 1.520, H20 1.087, H21 1.091
C6: C5 1.520, O7 1.403, C14 1.532, H22 1.098
O7: C6 1.403, C8 1.370
C8: O7 1.370, C9 1.390, C13 1.394
C9: C8 1.390, C10 1.394, H23 1.079
C10: C9 1.394, C11 1.386, H24 1.082
C11: C10 1.386, C12 1.394, H25 1.080
C12: C11 1.394, C13 1.387, H26 1.081
C13: C8 1.394, C12 1.387, H27 1.080
C14: C3 1.530, C6 1.532, O15 1.203
O15: C14 1.203

Double bonds: O1=C2, C14=O15
Aromatic bonds: C8:C9, C8:C13, C9:C10, C10:C11, C11:C12, C12:C13

SMILES: O=C[C@@H]1CC[C@H](Oc2ccccc2)C1=O

25
C12H10BrFO
F -2.401 -0.119 -3.657
C -1.377 -0.215 -2.795
C -1.314 -1.307 -1.952
C -0.245 -1.395 -1.066
C 0.734 -0.407 -1.024
C 1.821 -0.493 0.004
Br 3.594 -0.369 -0.826
C 1.716 0.588 1.080
C 0.416 0.490 1.791
C -0.679 1.287 1.854
C -1.637 0.596 2.665
C -1.051 -0.569 3.026
O 0.204 -0.655 2.503
C 0.637 0.681 -1.891
C -0.419 0.785 -2.785
H -2.081 -2.066 -1.995
H -0.181 -2.240 -0.392
H 1.814 -1.475 0.469
H 1.789 1.573 0.620
H 2.548 0.481 1.777
H -0.791 2.243 1.374
H -2.625 0.924 2.938
H -1.367 -1.401 3.627
H 1.403 1.445 -1.881
H -0.506 1.616 -3.468

Bonds of each atom but hydrogen, with their lengths:
F1: C2 1.342
C2: F1 1.342, C3 1.381, C15 1.385
C3: C2 1.381, C4 1.391, H16 1.080
C4: C3 1.391, C5 1.392, H17 1.083
C5: C4 1.392, C6 1.499, C14 1.395
C6: C5 1.499, Br7 1.962, C8 1.529, H18 1.087
Br7: C6 1.962
C8: C6 1.529, C9 1.485, H19 1.090, H20 1.091
C9: C8 1.485, C10 1.356, O13 1.365
C10: C9 1.356, C11 1.433, H21 1.076
C11: C10 1.433, C12 1.353, H22 1.076
C12: C11 1.353, O13 1.362, H23 1.074
O13: C9 1.365, C12 1.362
C14: C5 1.395, C15 1.388, H24 1.082
C15: C2 1.385, C14 1.388, H25 1.079

Aromatic bonds: C2:C3, C2:C15, C3:C4, C4:C5, C5:C14, C9:C10, C9:O13, C10:C11, C11:C12, C12:O13, C14:C15

SMILES: Fc1ccc([C@@H](Br)Cc2ccco2)cc1

14
C4H4F4O2
F 0.027 -2.073 -1.513
C -0.533 -2.388 -0.295
O -1.597 -1.558 -0.010
C -1.296 -0.267 0.322
C -0.143 0.348 0.084
O -0.019 1.655 0.549
C 1.116 2.280 0.191
F 1.266 2.346 -1.132
F 2.201 1.667 0.672
F 1.075 3.504 0.676
H -0.929 -3.396 -0.361
H 0.251 -2.288 0.456
H -2.117 0.234 0.810
H 0.697 -0.067 -0.447

Bonds of each atom but hydrogen, with their lengths:
F1: C2 1.377
C2: F1 1.377, O3 1.379, H11 1.085, H12 1.090
O3: C2 1.379, C4 1.367
C4: O3 1.367, C5 1.328, H13 1.079
C5: C4 1.328, O6 1.393, H14 1.077
O6: C5 1.393, C7 1.344
C7: O6 1.344, F8 1.333, F9 1.336, F10 1.317
F8: C7 1.333
F9: C7 1.336
F10: C7 1.317

Double bond: C4=C5

SMILES: FCO/C=C/OC(F)(F)F

20
C6H11NO2
C -0.379 1.540 2.313
C -0.228 0.026 2.352
C 0.647 -0.502 1.227
C -0.011 -0.384 -0.133
O -1.195 -0.191 -0.287
N 0.878 -0.555 -1.184
C 0.645 -0.591 -2.563
C -0.752 -0.380 -3.057
O 1.592 -0.787 -3.291
H -0.850 1.858 1.385
H -0.997 1.891 3.138
H 0.592 2.031 2.391
H -1.207 -0.446 2.286
H 0.214 -0.277 3.303
H 0.871 -1.562 1.375
H 1.607 0.019 1.206
H 1.847 -0.711 -0.953
H -0.731 -0.452 -4.139
H -1.423 -1.119 -2.630
H -1.123 0.592 -2.740

Bonds of each atom but hydrogen, with their lengths:
C1: C2 1.522, H10 1.088, H11 1.089, H12 1.091
C2: C1 1.522, C3 1.520, H13 1.089, H14 1.092
C3: C2 1.520, C4 1.515, H15 1.093, H16 1.092
C4: C3 1.515, O5 1.209, N6 1.387
O5: C4 1.209
N6: C4 1.387, C7 1.399, H17 1.008
C7: N6 1.399, C8 1.497, O9 1.210
C8: C7 1.497, H18 1.085, H19 1.086, H20 1.088
O9: C7 1.210

Double bonds: C4=O5, C7=O9

SMILES: CCCC(=O)NC(C)=O

18
C6H7F2NO2
O -1.527 -2.196 -0.925
C -0.188 -2.279 -1.371
C 0.802 -1.771 -0.323
C 0.611 -0.326 -0.048
C 0.007 0.366 0.951
C 0.134 1.717 0.535
C -0.332 2.955 1.216
F -1.681 2.920 1.364
F 0.198 3.024 2.462
N 0.752 1.829 -0.610
O 1.057 0.532 -0.991
H -1.758 -1.269 -0.833
H -0.047 -1.735 -2.308
H 0.001 -3.333 -1.560
H 0.657 -2.325 0.603
H 1.822 -1.941 -0.673
H -0.447 -0.020 1.844
H -0.060 3.853 0.665

Bonds of each atom but hydrogen, with their lengths:
O1: C2 1.414, H12 0.960
C2: O1 1.414, C3 1.529, H13 1.093, H14 1.087
C3: C2 1.529, C4 1.483, H15 1.089, H16 1.092
C4: C3 1.483, C5 1.357, O11 1.351
C5: C4 1.357, C6 1.419, H17 1.074
C6: C5 1.419, C7 1.488, N10 1.306
C7: C6 1.488, F8 1.358, F9 1.356, H18 1.088
F8: C7 1.358
F9: C7 1.356
N10: C6 1.306, O11 1.386
O11: C4 1.351, N10 1.386

Aromatic bonds: C4:C5, C4:O11, C5:C6, C6:N10, N10:O11

SMILES: OCCc1cc(C(F)F)no1

19
C6H8ClNO3
C 0.887 2.268 -0.686
O 0.793 0.862 -0.499
C -0.481 0.449 -0.063
C -0.563 0.698 1.448
O -0.770 1.741 2.011
N -0.260 -0.505 2.063
C -0.135 -1.573 1.189
O 0.213 -2.684 1.490
C -0.573 -1.071 -0.180
C 0.212 -1.701 -1.306
Cl -0.511 -1.252 -2.875
H 1.900 2.466 -1.017
H 0.687 2.807 0.240
H 0.181 2.593 -1.454
H -1.271 0.980 -0.598
H -0.107 -0.591 3.055
H -1.624 -1.351 -0.277
H 0.184 -2.782 -1.227
H 1.238 -1.352 -1.316

Bonds of each atom but hydrogen, with their lengths:
C1: O2 1.421, H12 1.084, H13 1.090, H14 1.093
O2: C1 1.421, C3 1.408
C3: O2 1.408, C4 1.534, C9 1.527, H15 1.092
C4: C3 1.534, O5 1.203, N6 1.385
O5: C4 1.203
N6: C4 1.385, C7 1.386, H16 1.007
C7: N6 1.386, O8 1.203, C9 1.523
O8: C7 1.203
C9: C3 1.527, C7 1.523, C10 1.510, H17 1.092
C10: C9 1.510, Cl11 1.785, H18 1.084, H19 1.084
Cl11: C10 1.785

Double bonds: C4=O5, C7=O8

SMILES: CO[C@@H]1C(=O)NC(=O)[C@@H]1CCl

25
C8H13NO3
C -1.347 3.339 -0.480
C -0.493 2.524 0.137
C -0.908 1.246 0.802
C -0.194 0.048 0.202
C 1.326 0.088 0.404
C 2.072 0.562 -0.830
N 2.018 -0.305 -1.870
O 2.668 1.623 -0.872
O -0.756 -1.115 0.854
C -0.547 -2.283 0.233
C -1.173 -3.419 0.982
O 0.079 -2.391 -0.796
H -1.008 4.250 -0.952
H -2.406 3.117 -0.524
H 0.562 2.773 0.155
H -0.673 1.278 1.870
H -1.984 1.105 0.701
H -0.429 -0.031 -0.860
H 1.674 -0.915 0.645
H 1.587 0.750 1.227
H 1.464 -1.143 -1.807
H 2.439 -0.034 -2.739
H -1.056 -4.335 0.412
H -0.688 -3.520 1.950
H -2.226 -3.213 1.159

Bonds of each atom but hydrogen, with their lengths:
C1: C2 1.332, H13 1.081, H14 1.083
C2: C1 1.332, C3 1.499, H15 1.084
C3: C2 1.499, C4 1.518, H16 1.094, H17 1.090
C4: C3 1.518, C5 1.534, O9 1.447, H18 1.091
C5: C4 1.534, C6 1.518, H19 1.089, H20 1.088
C6: C5 1.518, N7 1.355, O8 1.218
N7: C6 1.355, H21 1.007, H22 1.003
O8: C6 1.218
O9: C4 1.447, C10 1.339
C10: O9 1.339, C11 1.498, O12 1.209
C11: C10 1.498, H23 1.085, H24 1.087, H25 1.087
O12: C10 1.209

Double bonds: C1=C2, C6=O8, C10=O12

SMILES: C=CC[C@@H](CC(N)=O)OC(C)=O

14
C4H6N2O2
C 2.135 -0.834 1.065
C 0.991 -1.012 0.406
C -0.013 0.052 0.253
C -1.481 -0.226 0.212
N -0.757 0.067 -1.018
N -0.989 1.381 -1.527
O -0.001 2.026 -1.805
O -2.148 1.699 -1.700
H 2.849 -1.635 1.175
H 2.382 0.120 1.510
H 0.752 -1.968 -0.045
H 0.270 1.029 0.625
H -1.843 -1.241 0.275
H -2.147 0.543 0.575

Bonds of each atom but hydrogen, with their lengths:
C1: C2 1.332, H9 1.079, H10 1.081
C2: C1 1.332, C3 1.471, H11 1.084
C3: C2 1.471, C4 1.495, N5 1.473, H12 1.083
C4: C3 1.495, N5 1.457, H13 1.079, H14 1.080
N5: C3 1.473, C4 1.457, N6 1.428
N6: N5 1.428, O7 1.212, O8 1.214
O7: N6 1.212
O8: N6 1.214

Double bonds: C1=C2, N6=O7

SMILES: C=C[C@@H]1CN1[N+](=O)[O-]